Heats of reaction, calculated (isolated molecules, 298.15 K, ±0.6 kcal/mol)

reaction	type	heat of reaction (kcal/mol)	Gibbs energy of reaction (kcal/mol)	log10 K
CC(=O)BCF + CN ⇌ CN=C(C)BCF + O	imine formation with methylamine	-3.6	-2.2	1.6
CC(=O)BCF + C ⇌ CC + O=CBCF	exchange of groups with methane	11.5	11.1	-8.2
CC(=O)BCF + ClCl ⇌ O=C(BCF)CCl + Cl	chlorination of a saturated carbon	-26.7	-25.9	19.0
CC(=O)BCF + C#N ⇌ CC(O)(BCF)C#N	addition of hydrogen cyanide to the carbonyl group	-14.0	-2.1	1.5
CC(=O)BCF + [H][H] ⇌ CC(O)BCF	hydrogenation of the C=O bond	-18.2	-8.7	6.4
CC(=O)BCF + NO ⇌ CC(BCF)=NO + O	oxime formation	-18.8	-16.7	12.3
CC(=O)BCF + CO ⇌ COC(C)(O)BCF	addition of methanol to the carbonyl group	-10.0	3.8	-2.8
CC(=O)CBC(F)F + ClCl ⇌ O=C(CCl)CBC(F)F + Cl	chlorination of a saturated carbon	-30.0	-28.2	20.7
CC(=O)CBC(F)F + C ⇌ CBC(F)F + CC(C)=O	exchange of groups with methane	1.4	-1.4	1.0
CC(=O)CBC(F)F + ClCl ⇌ CC(=O)CBC(F)(F)Cl + Cl	chlorination of a saturated carbon	-34.5	-33.5	24.6
CC(=O)CBC(F)F + C ⇌ CC + O=CCBC(F)F	exchange of groups with methane	10.1	9.1	-6.7
CC(=O)CBC(F)F + [H][H] ⇌ CC(O)CBC(F)F	hydrogenation of the C=O bond	-12.8	-3.8	2.8
CC(=O)CBC(F)F + CO ⇌ COC(C)(O)CBC(F)F	addition of methanol to the carbonyl group	-8.2	5.4	-3.9
CC(=O)CBC(F)F + C#N ⇌ CC(O)(C#N)CBC(F)F	addition of hydrogen cyanide to the carbonyl group	-9.4	2.3	-1.7
CC(=O)CBC(F)F + CN ⇌ CN=C(C)CBC(F)F + O	imine formation with methylamine	0.4	1.8	-1.3
CC(=O)CBCCl + ClCl ⇌ CC(=O)C(Cl)BCCl + Cl	chlorination of a saturated carbon	-26.9	-26.0	19.0
CC(=O)CBCCl + C#N ⇌ CC(O)(C#N)CBCCl	addition of hydrogen cyanide to the carbonyl group	-8.3	3.5	-2.6
CC(=O)CBCCl + O ⇌ CC(=O)CBCO + Cl	exchange of chlorine for hydroxyl	8.4	9.1	-6.7
CC(=O)CBCCl + NO ⇌ CC(CBCCl)=NO + O	oxime formation	-10.1	-8.6	6.3
CC(=O)CBCCl + C ⇌ CC=O + CCBCCl	exchange of groups with methane	11.2	9.1	-6.7
CC(=O)CBCCl + O ⇌ CC(O)(O)CBCCl	hydration of the carbonyl group	-3.5	9.0	-6.6
CC(=O)CBCCl + C ⇌ CC + O=CCBCCl	exchange of groups with methane	9.9	9.2	-6.7
CC(=O)CBCCl + CN ⇌ CN=C(C)CBCCl + O	imine formation with methylamine	0.6	1.5	-1.1
CC(=O)NBCCF + ClCl ⇌ O=C(CCl)NBCCF + Cl	chlorination of a saturated carbon	-22.7	-22.1	16.2
CC(=O)NBCCF + O ⇌ CC(=O)O + NBCCF	hydrolysis of the C(=O)-N bond	-3.0	-4.7	3.4
CC(=O)NBCCF + ClCl ⇌ CC(=O)NBC(Cl)CF + Cl	chlorination of a saturated carbon	-28.3	-27.7	20.3
CC(=O)OCBN(C)C + C ⇌ CC + CN(C)BCOC=O	exchange of groups with methane	10.2	9.6	-7.0
CC(=O)OCBN(C)C + O ⇌ CC(=O)O + CN(C)BCO	hydrolysis of the C(=O)-O bond	6.1	3.9	-2.8
CC(=O)OCBN(C)C + ClCl ⇌ CC(=O)OC(Cl)BN(C)C + Cl	chlorination of a saturated carbon	-29.9	-29.4	21.6
CC(=O)OCBN(C)C + ClCl ⇌ CN(C)BCOC(=O)CCl + Cl	chlorination of a saturated carbon	-22.9	-21.8	16.0
CC(C)(C)BCC(=O)O + CO ⇌ COC(=O)CBC(C)(C)C + O	esterification with methanol	-4.9	-3.6	2.6
CC(C)(C)BCC(=O)O + C ⇌ CCBC(C)(C)C + O=CO	exchange of groups with methane	12.4	10.2	-7.5
CC(C)(C)BCC(=O)O ⇌ CBC(C)(C)C + O=C=O	loss of carbon dioxide	-6.6	-17.6	12.9
CC(C)(C)BCC(=O)O + ClCl ⇌ CC(C)(C)BC(Cl)C(=O)O + Cl	chlorination of a saturated carbon	-24.8	-23.8	17.5
CC(C)(C)BCC(=O)O + CN ⇌ CNC(=O)CBC(C)(C)C + O	condensation of the acid with methylamine	-5.5	-4.8	3.5
CC(C)(C)BCC(=O)O + ClCl ⇌ CC(C)(BCC(=O)O)CCl + Cl	chlorination of a saturated carbon	-29.8	-29.0	21.3
CC(C)(C)CBBr + ClCl ⇌ CC(C)(CCl)CBBr + Cl	chlorination of a saturated carbon	-28.8	-28.2	20.7
CC(C)(C)CBBr + C ⇌ CBBr + CC(C)(C)C	exchange of groups with methane	-0.1	-1.2	0.9
CC(C)(C)CBBr + ClCl ⇌ CC(C)(C)C(Cl)BBr + Cl	chlorination of a saturated carbon	-28.7	-28.2	20.6
CC(C)(C)CBBr + C ⇌ CC(C)C + CCBBr	exchange of groups with methane	4.6	2.5	-1.8
CC(C)BCC(N)=O + C ⇌ CBC(C)C + CC(N)=O	exchange of groups with methane	3.3	-0.4	0.3
CC(C)BCC(N)=O + C ⇌ CCBC(C)C + NC=O	exchange of groups with methane	11.6	9.0	-6.6
CC(C)BCC(N)=O + O ⇌ CC(C)BCC(=O)O + N	hydrolysis of the C(=O)-N bond	1.1	1.1	-0.8
CC(C)BCC(N)=O + ClCl ⇌ CC(C)BC(Cl)C(N)=O + Cl	chlorination of a saturated carbon	-28.1	-27.4	20.1
CC(C)BCC(N)=O + ClCl ⇌ CC(C)(Cl)BCC(N)=O + Cl	chlorination of a saturated carbon	-35.8	-35.1	25.7